# Heats of reaction (computed, isolated molecules, 298.15 K, ±2 to 5 kJ/mol)

reaction: type; heat of reaction (kJ/mol)
CC(=O)CC(N)C(=O)NCC(N)=O + water, O = CC(=O)CC(N)C(=O)O + NCC(N)=O: hydrolysis of the C(=O)-N bond; 37.3
CC(=O)CC(N)C(=O)NCC(N)=O + hydroxylamine, NO = CC(CC(N)C(=O)NCC(N)=O)=NO + water, O: oxime formation; -32.4
CC(=O)CC(N)C(=O)NCC(N)=O + chlorine, ClCl = CC(=O)C(Cl)C(N)C(=O)NCC(N)=O + hydrogen chloride, Cl: chlorination of a saturated carbon; -115.9
CC(=O)CC(N)C(=O)NCC(N)=O + hydrogen, [H][H] = CC(O)CC(N)C(=O)NCC(N)=O: hydrogenation of the C=O bond; -50.3
C#Cc1cccc(NC(=O)CNC(C)=O)c1 + water, O = C#Cc1cccc(NC(=O)CN)c1 + acetic acid, CC(=O)O: hydrolysis of the C(=O)-N bond; 23.7
C#Cc1cccc(NC(=O)CNC(C)=O)c1 + chlorine, ClCl = C#Cc1cccc(NC(=O)CNC(C)=O)c1Cl + hydrogen chloride, Cl: chlorination of the aromatic ring; -115.9
C#Cc1cccc(NC(=O)CNC(C)=O)c1 + water, O = C#Cc1cccc(N)c1 + CC(=O)NCC(=O)O: hydrolysis of the C(=O)-N bond; 19.0
C#Cc1cccc(NC(=O)CNC(C)=O)c1 + nitric acid, O[N+](=O)[O-] = C#Cc1cccc(NC(=O)CNC(C)=O)c1[N+](=O)[O-] + water, O: nitration of the aromatic ring with nitric acid; -99.4
SCN=CCC1CC1 + methane, C = methylcyclopropane, CC1CC1 + CC=NCS: exchange of groups with methane; 10.1
SCN=CCC1CC1 + chlorine, ClCl = SCN=CCC1(Cl)CC1 + hydrogen chloride, Cl: chlorination of a saturated carbon; -125.3
SCN=CCC1CC1 + hydrogen, [H][H] = CC(C)CC=NCS: opening of the three-membered ring with hydrogen; -160.1
SCN=CCC1CC1 + chlorine, ClCl = SC(Cl)N=CCC1CC1 + hydrogen chloride, Cl: chlorination of a saturated carbon; -123.4
N#CCOC(=O)NCO + water, O = N#CCO + O=C(O)NCO: hydrolysis of the C(=O)-O bond; 7.2
N#CCOC(=O)NCO + chlorine, ClCl = N#CCOC(=O)NC(O)Cl + hydrogen chloride, Cl: chlorination of a saturated carbon; -127.4
N#CCOC(=O)NCO + chlorine, ClCl = N#CC(Cl)OC(=O)NCO + hydrogen chloride, Cl: chlorination of a saturated carbon; -102.8
N#CCOC(=O)NCO + methane, C = acetonitrile, CC#N + COC(=O)NCO: exchange of groups with methane; -12.0
CCOc1cnncn1 + chlorine, ClCl = CC(Cl)Oc1cnncn1 + hydrogen chloride, Cl: chlorination of a saturated carbon; -126.2
CCOc1cnncn1 + chlorine, ClCl = CCOc1ncnnc1Cl + hydrogen chloride, Cl: chlorination of the aromatic ring; -115.9
CCOc1cnncn1 + nitric acid, O[N+](=O)[O-] = CCOc1cnnc([N+](=O)[O-])n1 + water, O: nitration of the aromatic ring with nitric acid; -93.9
CCOc1cnncn1 + methane, C = ethane, CC + COc1cnncn1: exchange of groups with methane; 24.6
CC(=O)NC1CCCCC1S + chlorine, ClCl = O=C(CCl)NC1CCCCC1S + hydrogen chloride, Cl: chlorination of a saturated carbon; -110.4
CC(=O)NC1CCCCC1S + methane, C = ethane, CC + O=CNC1CCCCC1S: exchange of groups with methane; 39.6
CC(=O)NC1CCCCC1S + chlorine, ClCl = CC(=O)NC1C(S)CCCC1Cl + hydrogen chloride, Cl: chlorination of a saturated carbon; -129.8
CC(=O)NC1CCCCC1S + water, O = acetic acid, CC(=O)O + NC1CCCCC1S: hydrolysis of the C(=O)-N bond; 20.3
CC(=O)CC1COOC1 + methane, C = acetone, CC(C)=O + CC1COOC1: exchange of groups with methane; 13.4
CC(=O)CC1COOC1 + chlorine, ClCl = O=C(CCl)CC1COOC1 + hydrogen chloride, Cl: chlorination of a saturated carbon; -102.3
CC(=O)CC1COOC1 + hydroxylamine, NO = CC(CC1COOC1)=NO + water, O: oxime formation; -44.0
CC(=O)CC1COOC1 + methylamine, CN = CN=C(C)CC1COOC1 + water, O: imine formation with methylamine; 5.0
Cc1ccc(C(CN)Cc2ccc(Cl)cc2)cc1 + methane, C = methylamine, CN + Cc1ccc(C(C)Cc2ccc(Cl)cc2)cc1: exchange of groups with methane; 22.1
Cc1ccc(C(CN)Cc2ccc(Cl)cc2)cc1 + methane, C = Cc1ccc(C)cc1 + NCCCc1ccc(Cl)cc1: exchange of groups with methane; 21.8
Cc1ccc(C(CN)Cc2ccc(Cl)cc2)cc1 + nitric acid, O[N+](=O)[O-] = Cc1ccc(C(CN)Cc2ccc(Cl)cc2)c([N+](=O)[O-])c1 + water, O: nitration of the aromatic ring with nitric acid; -114.9
Cc1ccc(C(CN)Cc2ccc(Cl)cc2)cc1 + nitric acid, O[N+](=O)[O-] = Cc1ccc(C(CN)Cc2ccc(Cl)cc2)cc1[N+](=O)[O-] + water, O: nitration of the aromatic ring with nitric acid; -120.4
C=CCOC(C=C)C1CC1 + methane, C = propene, C=CC + C=CCOCC1CC1: exchange of groups with methane; 22.1
C=CCOC(C=C)C1CC1 + 1,3-butadiene, C=CC=C = C=CC(OCC1CC=CCC1)C1CC1: Diels-Alder reaction with 1,3-butadiene; -169.0
C=CCOC(C=C)C1CC1 + hydrogen chloride, Cl = C=CCOC(C(C)Cl)C1CC1: addition of hydrogen chloride to the C=C bond; -71.7
C=CCOC(C=C)C1CC1 + hydrogen, [H][H] = C=CCOC(C=C)C(C)C: opening of the three-membered ring with hydrogen; -159.2
C#CC(c1nccc(S)n1)C1CCC(NO)CN1 + methane, C = acetylene, C#C + CC(c1nccc(S)n1)C1CCC(NO)CN1: exchange of groups with methane; 24.5
C#CC(c1nccc(S)n1)C1CCC(NO)CN1 + chlorine, ClCl = C#CC(c1nccc(S)n1)C1CCC(Cl)(NO)CN1 + hydrogen chloride, Cl: chlorination of a saturated carbon; -143.8
C#CC(c1nccc(S)n1)C1CCC(NO)CN1 + nitric acid, O[N+](=O)[O-] = C#CC(c1nc(S)cc([N+](=O)[O-])n1)C1CCC(NO)CN1 + water, O: nitration of the aromatic ring with nitric acid; -110.8
C#CC(c1nccc(S)n1)C1CCC(NO)CN1 + chlorine, ClCl = C#CC(c1nc(S)cc(Cl)n1)C1CCC(NO)CN1 + hydrogen chloride, Cl: chlorination of the aromatic ring; -129.3
Oc1ccc(-c2ccccc2)nc1 + chlorine, ClCl = Oc1ccc(-c2cccc(Cl)c2)nc1 + hydrogen chloride, Cl: chlorination of the aromatic ring; -125.8
Oc1ccc(-c2ccccc2)nc1 + nitric acid, O[N+](=O)[O-] = O=[N+]([O-])c1cc(O)cnc1-c1ccccc1 + water, O: nitration of the aromatic ring with nitric acid; -99.0
Oc1ccc(-c2ccccc2)nc1 + nitric acid, O[N+](=O)[O-] = O=[N+]([O-])c1cccc(-c2ccc(O)cn2)c1 + water, O: nitration of the aromatic ring with nitric acid; -130.5
Oc1ccc(-c2ccccc2)nc1 + chlorine, ClCl = Oc1ccc(-c2ccc(Cl)cc2)nc1 + hydrogen chloride, Cl: chlorination of the aromatic ring; -123.9